## Bond lengths and angles, computed (isolated molecules, atoms numbered as in the SMILES, hydrogens last)

### O=C[C@H]1CCC(=O)[C@H](C(=O)O)C1

bond,length (Å)
O1=C2,1.207
C2-C3,1.511
C3-C4,1.523
C4-C5,1.534
C5-C6,1.501
C6=O7,1.219
C6-C8,1.517
C8-C9,1.531
C9=O10,1.202
C9-O11,1.328
C8-C12,1.542
C12-C3,1.529

angle,value (degrees)
O1-C2-C3,124.6
C2-C3-C4,112.8
C2-C3-C12,109.6
C4-C3-C12,111.8
C3-C4-C5,111.9
C4-C5-C6,111.3
C5-C6-O7,122.0
C5-C6-C8,114.8
O7-C6-C8,123.2
C6-C8-C9,118.4
C6-C8-C12,109.2
C9-C8-C12,109.1
C8-C9-O10,119.7
C8-C9-O11,118.0

### O=C[C@H]1CCC(=O)[C@H](C(F)(F)F)C1

bond,length (Å)
O1=C2,1.207
C2-C3,1.510
C3-C4,1.532
C4-C5,1.532
C5-C6,1.511
C6=O7,1.207
C6-C8,1.523
C8-C9,1.512
C9-F10,1.344
C9-F11,1.331
C9-F12,1.335
C8-C13,1.538
C13-C3,1.524

angle,value (degrees)
O1-C2-C3,124.9
C2-C3-C4,109.4
C2-C3-C13,112.8
C4-C3-C13,112.1
C3-C4-C5,111.0
C4-C5-C6,110.0
C5-C6-O7,122.7
C5-C6-C8,113.6
O7-C6-C8,123.6
C6-C8-C9,112.7
C6-C8-C13,110.3
C9-C8-C13,110.9
C8-C9-F10,110.2
C8-C9-F11,112.0